## Isomers (calculated, isolated molecules, 298.15 K, from a machine-learned potential, ±0.012 eV)

### C10H13FN4O5S

{"isomer": "O=CN(c1nc[nH]n1)S(=O)(=O)[C@@H]1CC[C@@]2(O)[C@@H](O)C[C@@]12F", "relative_enthalpy_ev": 0.000}
{"isomer": "O=CN(c1nc[nH]n1)S(=O)(=O)[C@@H]1CC[C@@]2(O)[C@H](O)C[C@@]12F", "relative_enthalpy_ev": 0.031}
{"isomer": "O=CN(c1nc[nH]n1)S(=O)(=O)[C@@H]1CC[C@@]2(O)[C@H](O)C[C@]12F", "relative_enthalpy_ev": 0.961}
{"isomer": "O=CN(c1nc[nH]n1)S(=O)(=O)[C@@H]1CC[C@@]2(O)[C@@H](O)C[C@]12F", "relative_enthalpy_ev": 1.143}

### C11H15F3N10

{"isomer": "CN(c1nnc(C#N)[nH]1)[C@@](C)(N)[C@](C)(CC(F)F)n1nnnc1F", "relative_enthalpy_ev": 0.000}
{"isomer": "CN(c1nnc(C#N)[nH]1)[C@@](C)(N)[C@@](C)(CC(F)F)n1nnnc1F", "relative_enthalpy_ev": 0.022}

### C9H17F3N2

{"isomer": "CC[C@@H]1CC[C@@](NNC)(C(F)(F)F)C1", "relative_enthalpy_ev": 0.000}
{"isomer": "CC[C@@H]1CC[C@](NNC)(C(F)(F)F)C1", "relative_enthalpy_ev": 0.007}

### C11H15NS

{"isomer": "CC(C)(C)/C=C/C=N/c1cccs1", "relative_enthalpy_ev": 0.000}
{"isomer": "CC(C)(C)/C=C/C=N\\c1cccs1", "relative_enthalpy_ev": 0.115}
{"isomer": "CC(C)(C)/C=C\\C=N\\c1cccs1", "relative_enthalpy_ev": 0.127}
{"isomer": "CC(C)(C)/C=C\\C=N/c1cccs1", "relative_enthalpy_ev": 0.341}